Bonds broken and formed (computed, gas phase, 298.15 K, bond dissociation enthalpies in kJ/mol, machine-learned potential, ±3 kJ/mol)

CP(C)CCS(=O)(=O)C1CC(CCO)c2cnoc21 + hydrogen, [H][H] -> methanol, CO + CC1CC(S(=O)(=O)CCP(C)C)c2oncc21: ΔH -23 kJ/mol
  broken: C-C in CP(C)CCS(=O)(=O)C1CC(CCO)c2cnoc21 369, H-H in hydrogen, [H][H] 435
  formed: C-H in methanol, CO 402, C-H in CC1CC(S(=O)(=O)CCP(C)C)c2oncc21 425

CP(C)COC1CCCC1[N+](=O)[O-] + hydrogen bromide, Br -> O=[N+]([O-])C1CCCC1Br + CP(C)CO: ΔH 1 kJ/mol
  broken: C-O in CP(C)COC1CCCC1[N+](=O)[O-] 321, Br-H in hydrogen bromide, Br 365
  formed: C-Br in O=[N+]([O-])C1CCCC1Br 280, O-H in CP(C)CO 405